# Proton affinities, computed (isolated molecules, 298.15 K, machine-learned potential, ±0.02 eV)

## O=CCCC1CC1

| ion formed | atom | proton affinity (eV) |
| --- | --- | --- |
| [OH+]=CCCC1CC1 | O | 8.263 |

## C=C(C)C1NC(=O)C1S

| ion formed | atom | proton affinity (eV) |
| --- | --- | --- |
| C=C(C)C1NC(=[OH+])C1S | O | 8.983 |
| C=C(C)C1NC(=O)C1[SH2+] | S | 8.218 |

## NC(=O)c1ccc(C2CC2)cn1

| ion formed | atom | proton affinity (eV) |
| --- | --- | --- |
| NC(=O)c1ccc(C2CC2)c[nH+]1 | N | 9.746 |
| NC(=[OH+])c1ccc(C2CC2)cn1 | O | 9.471 |

## NCCC(CC=O)C(F)(F)F

| ion formed | atom | proton affinity (eV) |
| --- | --- | --- |
| [NH3+]CCC(CC=O)C(F)(F)F | N | 9.752 |

## O=C(NCc1cn[nH]c1)Nc1cccc2cnc3nc[nH]c3c12

| ion formed | atom | proton affinity (eV) |
| --- | --- | --- |
| O=C(NCc1cn[nH]c1)Nc1cccc2cnc3[nH+]c[nH]c3c12 | N | 10.284 |
| O=C(NCc1cn[nH]c1)Nc1cccc2c[nH+]c3nc[nH]c3c12 | N | 10.140 |
| O=C(NCc1c[nH][nH+]c1)Nc1cccc2cnc3nc[nH]c3c12 | N | 9.683 |
| [OH+]=C(NCc1cn[nH]c1)Nc1cccc2cnc3nc[nH]c3c12 | O | 9.185 |

## COC(=O)C1CCCC(C(=O)O)C1

| ion formed | atom | proton affinity (eV) |
| --- | --- | --- |
| COC(=[OH+])C1CCCC(C(=O)O)C1 | O | 9.081 |
| COC(=O)C1CCCC(C(O)=[OH+])C1 | O | 8.550 |